A distorted molecule, calculated positions (Å) and forces (meV/Å, ±9). Atoms in the order of the SMILES, hydrogens last

## CC(=O)CCO[SiH2]c1ccc([N+](=O)[O-])cc1

Energy above the relaxed shape: 7154 meV

29
positions, forces
C 0.209 -0.119 -2.310 2975 808 168
C 0.447 1.149 -1.538 -24472 -11494 -9000
O 1.217 1.759 -1.251 20822 13693 7527
C -1.146 1.886 -1.544 -1853 -1140 1682
C -1.386 3.076 -0.588 2763 -2792 2122
O -1.330 2.472 0.855 -861 1127 -1890
Si -0.110 1.842 1.703 -2 2226 2868
C 0.078 0.056 1.447 8735 3940 -1660
C -0.833 -0.814 1.402 -6124 -3071 209
C -0.701 -2.111 1.044 3901 -1389 -319
C 0.587 -2.530 0.807 3939 554 -1339
N 0.884 -3.939 0.463 4171 -2033 1107
O 2.215 -4.313 0.312 -5083 1868 158
O 0.016 -4.778 0.580 -13 474 -565
C 1.823 -1.684 0.753 -12411 4989 3196
C 1.463 -0.311 1.033 -195 -2882 347
H -0.191 -0.848 -1.737 -1258 -2154 2600
H 1.213 -0.434 -2.466 762 -844 -1215
H -0.468 -0.148 -3.130 -5 1093 -946
H -1.941 1.049 -1.309 1407 1461 -268
H -1.519 2.316 -2.469 715 -404 -974
H -0.376 3.635 -0.555 -2228 336 -567
H -2.408 3.495 -0.755 1364 293 540
H 1.252 2.666 1.677 -1295 -1053 -405
H -0.551 1.957 3.230 334 -36 -1511
H -1.827 -0.544 1.616 -1237 614 422
H -1.351 -2.894 1.068 -2483 -1410 24
H 2.607 -2.093 0.480 7649 -3324 -2369
H 2.265 0.400 0.993 -17 549 58